Conformers (computed, gas phase, atoms numbered as in the SMILES, hydrogens last, ±0.1 kcal/mol):

O=C(N[C@H]1CO[C@H]2CCCC[C@@H]12)C1CCCCC1

| conformer | shape | relative energy (kcal/mol) |
| --- | --- | --- |
| 1 | O1-C2-N3-C4 2°; C2-N3-C4-C5 153°; O1-C2-C13-C14 53° | 0.00 |
| 2 | O1-C2-N3-C4 -4°; C2-N3-C4-C5 156°; O1-C2-C13-C14 -60° | 0.51 |
| 3 | O1-C2-N3-C4 0°; C2-N3-C4-C5 150°; O1-C2-C13-C14 175° | 0.56 |
| 4 | O1-C2-N3-C4 4°; C2-N3-C4-C5 78°; O1-C2-C13-C14 54° | 1.53 |
| 5 | O1-C2-N3-C4 -4°; C2-N3-C4-C5 157°; O1-C2-C13-C14 130° | 1.63 |

O=C(N[C@H]1CO[C@@H]2CCCC[C@H]21)C1CCCCC1

| conformer | shape | relative energy (kcal/mol) |
| --- | --- | --- |
| 1 | O1-C2-N3-C4 -2°; C2-N3-C4-C5 160°; O1-C2-C13-C14 -53°; O6 on C7 equatorial; C4 on C12 equatorial; C2 on C13 equatorial | 0.00 |
| 2 | O1-C2-N3-C4 -3°; C2-N3-C4-C5 70°; O1-C2-C13-C14 -64°; O6 on C7 equatorial; C4 on C12 equatorial; C2 on C13 equatorial | 0.76 |
| 3 | O1-C2-N3-C4 1°; C2-N3-C4-C5 76°; O1-C2-C13-C14 63°; O6 on C7 equatorial; C4 on C12 equatorial; C2 on C13 equatorial | 1.47 |
| 4 | O1-C2-N3-C4 0°; C2-N3-C4-C5 -58°; O1-C2-C13-C14 -67°; O6 on C7 equatorial; C4 on C12 equatorial; C2 on C13 equatorial | 1.98 |
| 5 | O1-C2-N3-C4 0°; C2-N3-C4-C5 -58°; O1-C2-C13-C14 -110°; O6 on C7 equatorial; C4 on C12 equatorial; C2 on C13 equatorial | 3.44 |

O=C(N[C@H]1CO[C@@H]2CCCC[C@@H]21)C1CCCCC1

| conformer | shape | relative energy (kcal/mol) |
| --- | --- | --- |
| 1 | O1-C2-N3-C4 1°; C2-N3-C4-C5 -65°; O1-C2-C13-C14 -64° | 0.00 |
| 2 | O1-C2-N3-C4 -5°; C2-N3-C4-C5 172°; O1-C2-C13-C14 -55° | 0.39 |
| 3 | O1-C2-N3-C4 0°; C2-N3-C4-C5 73°; O1-C2-C13-C14 -141° | 1.20 |
| 4 | O1-C2-N3-C4 -8°; C2-N3-C4-C5 176°; O1-C2-C13-C14 104° | 1.63 |
| 5 | O1-C2-N3-C4 4°; C2-N3-C4-C5 70°; O1-C2-C13-C14 -97° | 2.33 |

O=C(N[C@H]1CO[C@@H]2CCCC[C@H]2C1)[C@H]1CCCCO1

| conformer | shape | relative energy (kcal/mol) |
| --- | --- | --- |
| 1 | O1-C2-N3-C4 3°; C2-N3-C4-C5 80°; O1-C2-C14-C15 45° | 0.00 |
| 2 | O1-C2-N3-C4 -4°; C2-N3-C4-C5 136°; O1-C2-C14-C15 43° | 0.46 |
| 3 | O1-C2-N3-C4 0°; C2-N3-C4-C5 -64°; O1-C2-C14-C15 45°; hydrogen bond N3-H···O19 2.11 Å | 1.19 |
| 4 | O1-C2-N3-C4 4°; C2-N3-C4-C5 -64°; O1-C2-C14-C15 65°; hydrogen bond N3-H···O19 2.06 Å | 1.50 |
| 5 | O1-C2-N3-C4 -5°; C2-N3-C4-C5 129°; O1-C2-C14-C15 27° | 2.84 |

O=C(N[C@H]1CO[C@@H]2CCCC[C@@H]2C1)[C@H]1CCCCO1

| conformer | shape | relative energy (kcal/mol) |
| --- | --- | --- |
| 1 | O1-C2-N3-C4 -4°; C2-N3-C4-C5 160°; O1-C2-C14-C15 56°; N3 on C4 axial; C8 on C7 axial; C11 on C12 equatorial; O6 on C7 equatorial; C13 on C12 axial; C2 on C14 equatorial | 0.00 |
| 2 | O1-C2-N3-C4 -3°; C2-N3-C4-C5 158°; O1-C2-C14-C15 55°; N3 on C4 axial; C8 on C7 axial; C11 on C12 equatorial; O6 on C7 equatorial; C13 on C12 axial; C2 on C14 equatorial | 0.02 |
| 3 | O1-C2-N3-C4 2°; C2-N3-C4-C5 90°; O1-C2-C14-C15 62° | 4.66 |
| 4 | O1-C2-N3-C4 -2°; C2-N3-C4-C5 157°; O1-C2-C14-C15 54° | 5.27 |

O=C(N[C@H]1CO[C@H]2CCCC[C@H]3SCOC[C@]32C1)c1cc[nH]n1

| conformer | shape | relative energy (kcal/mol) |
| --- | --- | --- |
| 1 | O1-C2-N3-C4 -8°; C2-N3-C4-C5 168°; O1-C2-C19-C20 -2°; N3 on C4 axial; C8 on C7 equatorial; C16 on C17 axial; C12 on C17 equatorial; C11 on C12 axial; C18 on C17 axial; C7 on C17 equatorial | 0.00 |
| 2 | O1-C2-N3-C4 -1°; C2-N3-C4-C5 76°; O1-C2-C19-C20 0° | 2.92 |
| 3 | O1-C2-N3-C4 -6°; C2-N3-C4-C5 72°; O1-C2-C19-C20 -169°; N3 on C4 axial; C8 on C7 equatorial; C16 on C17 axial; C12 on C17 equatorial; C11 on C12 axial; C18 on C17 axial; C7 on C17 equatorial; hydrogen bond N3-H···O15 2.21 Å | 3.17 |
| 4 | O1-C2-N3-C4 173°; C2-N3-C4-C5 82°; O1-C2-C19-C20 -1°; N3 on C4 axial; C8 on C7 equatorial; C16 on C17 axial; C12 on C17 equatorial; C11 on C12 axial; C18 on C17 axial; C7 on C17 equatorial; hydrogen bond N3-H···O15 2.27 Å | 5.40 |
| 5 | O1-C2-N3-C4 -7°; C2-N3-C4-C5 153°; O1-C2-C19-C20 -2° | 5.74 |